**Reaction energies, computed (gas phase, 298.15 K, machine-learned potential, ±0.9 kcal/mol)**

| reaction | reaction enthalpy (kcal/mol) |
| --- | --- |
| CC(=O)Oc1cccc(C(=O)OCCO)c1 + ClCl = CC(=O)Oc1cccc(C(=O)OCC(O)Cl)c1 + Cl | -33.0 |
| CC(=O)Oc1cccc(C(=O)OCCO)c1 + ClCl = CC(=O)Oc1cc(C(=O)OCCO)ccc1Cl + Cl | -28.2 |
| CC(=O)Oc1cccc(C(=O)OCCO)c1 + O = CC(=O)Oc1cccc(C(=O)O)c1 + OCCO | 4.0 |
| CC(=O)Oc1cccc(C(=O)OCCO)c1 + O[N+](=O)[O-] = CC(=O)Oc1ccc([N+](=O)[O-])c(C(=O)OCCO)c1 + O | -24.6 |
| CC(=O)Oc1cccc(C(=O)OCCO)c1 + ClCl = CC(=O)Oc1ccc(Cl)c(C(=O)OCCO)c1 + Cl | -24.0 |
| CC(=O)Oc1cccc(C(=O)OCCO)c1 + O[N+](=O)[O-] = CC(=O)Oc1cc(C(=O)OCCO)ccc1[N+](=O)[O-] + O | -25.2 |
| CC(=O)Oc1cccc(C(=O)OCCO)c1 = C=COC(=O)c1cccc(OC(C)=O)c1 + O | 9.2 |
| CC(=O)Oc1cccc(C(=O)OCCO)c1 = CC(=O)Oc1cccc(C(=O)OCC=O)c1 + [H][H] | 20.4 |
| CC(=O)Oc1cccc(C(=O)OCN(C)C)c1 + O = CC(=O)Oc1cccc(C(=O)O)c1 + CN(C)CO | 4.8 |
| CC(=O)Oc1cccc(C(=O)OCN(C)C)c1 + ClCl = CC(=O)Oc1cccc(C(=O)OCN(C)C)c1Cl + Cl | -23.3 |
| CC(=O)Oc1cccc(C(=O)OCN(C)C)c1 + ClCl = CC(=O)Oc1cc(Cl)cc(C(=O)OCN(C)C)c1 + Cl | -28.4 |
| CC(=O)Oc1cccc(C(=O)OCN(C)C)c1 + O[N+](=O)[O-] = CC(=O)Oc1cccc(C(=O)OCN(C)C)c1[N+](=O)[O-] + O | -22.9 |
| CC(=O)Oc1cccc(C(=O)OCN(C)C)c1 + O[N+](=O)[O-] = CC(=O)Oc1cc(C(=O)OCN(C)C)ccc1[N+](=O)[O-] + O | -25.8 |
| CC(=O)Oc1cccc(C(=O)OCN(C)C)c1 + O = CC(=O)O + CN(C)COC(=O)c1cccc(O)c1 | -2.3 |
| CC(=O)Oc1cccc(C(=O)OCN(C)C)c1 + ClCl = CN(C)COC(=O)c1cccc(OC(=O)CCl)c1 + Cl | -22.1 |
| CC(=O)Oc1cccc(C(=O)OCN(C)C)c1 + ClCl = CC(=O)Oc1cccc(C(=O)OCN(C)CCl)c1 + Cl | -32.2 |
| CC(=O)Oc1cccc(C(=O)OCN)c1 + ClCl = NCOC(=O)c1cccc(OC(=O)CCl)c1 + Cl | -20.9 |
| CC(=O)Oc1cccc(C(=O)OCN)c1 + C = CC + NCOC(=O)c1cccc(OC=O)c1 | 11.8 |
| CC(=O)Oc1cccc(C(=O)OCN)c1 + ClCl = CC(=O)Oc1cccc(C(=O)OCN)c1Cl + Cl | -21.7 |
| CC(=O)Oc1cccc(C(=O)OCN)c1 + O[N+](=O)[O-] = CC(=O)Oc1ccc([N+](=O)[O-])c(C(=O)OCN)c1 + O | -22.4 |
| CC(=O)Oc1cccc(C(=O)OCN)c1 + O[N+](=O)[O-] = CC(=O)Oc1cc(C(=O)OCN)ccc1[N+](=O)[O-] + O | -24.3 |
| CC(=O)Oc1cccc(C(=O)OCN)c1 + ClCl = CC(=O)Oc1cccc(C(=O)OC(N)Cl)c1 + Cl | -28.6 |
| CC(=O)Oc1cccc(C(=O)OCN)c1 + ClCl = CC(=O)Oc1ccc(Cl)c(C(=O)OCN)c1 + Cl | -22.2 |
| CC(=O)Oc1cccc(C(=O)OCN)c1 + O = CC(=O)Oc1cccc(C(=O)O)c1 + NCO | 5.6 |
| CC(=O)Oc1cccc(C(=O)OCO)c1 + ClCl = CC(=O)Oc1cc(C(=O)OCO)ccc1Cl + Cl | -28.2 |
| CC(=O)Oc1cccc(C(=O)OCO)c1 = CC(=O)Oc1cccc(C(=O)OC=O)c1 + [H][H] | 15.0 |
| CC(=O)Oc1cccc(C(=O)OCO)c1 + ClCl = CC(=O)Oc1ccc(Cl)c(C(=O)OCO)c1 + Cl | -23.5 |
| CC(=O)Oc1cccc(C(=O)OCO)c1 + O = CC(=O)O + O=C(OCO)c1cccc(O)c1 | -2.5 |
| CC(=O)Oc1cccc(C(=O)OCO)c1 + ClCl = O=C(CCl)Oc1cccc(C(=O)OCO)c1 + Cl | -22.5 |
| CC(=O)Oc1cccc(C(=O)OCO)c1 + ClCl = CC(=O)Oc1cccc(C(=O)OC(O)Cl)c1 + Cl | -29.7 |
| CC(=O)Oc1cccc(C(=O)OCO)c1 + O[N+](=O)[O-] = CC(=O)Oc1cc(C(=O)OCO)cc([N+](=O)[O-])c1 + O | -28.4 |
| CC(=O)Oc1cccc(C(=O)OCO)c1 + O = CC(=O)Oc1cccc(C(=O)O)c1 + OCO | 3.6 |
| CC(=O)Oc1cccc(C(=O)OCS)c1 + ClCl = CC(=O)Oc1cccc(C(=O)OC(S)Cl)c1 + Cl | -25.3 |
| CC(=O)Oc1cccc(C(=O)OCS)c1 + ClCl = CC(=O)Oc1ccc(Cl)c(C(=O)OCS)c1 + Cl | -23.6 |
| CC(=O)Oc1cccc(C(=O)OCS)c1 + C = CC + O=COc1cccc(C(=O)OCS)c1 | 10.3 |
| CC(=O)Oc1cccc(C(=O)OCS)c1 + O[N+](=O)[O-] = CC(=O)Oc1ccc([N+](=O)[O-])c(C(=O)OCS)c1 + O | -22.9 |
| CC(=O)Oc1cccc(C(=O)OCS)c1 + O = CC(=O)Oc1cccc(C(=O)O)c1 + OCS | 3.3 |
| CC(=O)Oc1cccc(C(=O)OCS)c1 + O = CC(=O)O + O=C(OCS)c1cccc(O)c1 | -2.6 |
| CC(=O)Oc1cccc(C(=O)OCS)c1 + ClCl = O=C(CCl)Oc1cccc(C(=O)OCS)c1 + Cl | -22.5 |
| CC(=O)Oc1cccc(C(=O)OCS)c1 + ClCl = CC(=O)Oc1cc(C(=O)OCS)ccc1Cl + Cl | -28.3 |
| CC(=O)c1cccc(C(=O)OCBr)c1 + O[N+](=O)[O-] = CC(=O)c1cccc(C(=O)OCBr)c1[N+](=O)[O-] + O | -18.3 |
| CC(=O)c1cccc(C(=O)OCBr)c1 + O = CC(=O)c1cccc(C(=O)O)c1 + OCBr | 0.6 |
| CC(=O)c1cccc(C(=O)OCBr)c1 + O = CC(O)(O)c1cccc(C(=O)OCBr)c1 | -3.2 |
| CC(=O)c1cccc(C(=O)OCBr)c1 + CN = CN=C(C)c1cccc(C(=O)OCBr)c1 + O | -0.5 |
| CC(=O)c1cccc(C(=O)OCBr)c1 + ClCl = CC(=O)c1cc(Cl)cc(C(=O)OCBr)c1 + Cl | -27.4 |
| CC(=O)c1cccc(C(=O)OCBr)c1 + ClCl = O=C(CCl)c1cccc(C(=O)OCBr)c1 + Cl | -23.7 |
| CC(=O)c1cccc(C(=O)OCBr)c1 + [H][H] = CC(O)c1cccc(C(=O)OCBr)c1 | -10.9 |
| CC(=O)c1cccc(C(=O)OCBr)c1 + ClCl = CC(=O)c1cccc(C(=O)OC(Cl)Br)c1 + Cl | -24.9 |
| CC(=O)c1cccc(C(=O)OCC(C)(C)C)c1 + O[N+](=O)[O-] = CC(=O)c1cc(C(=O)OCC(C)(C)C)ccc1[N+](=O)[O-] + O | -23.0 |
| CC(=O)c1cccc(C(=O)OCC(C)(C)C)c1 + ClCl = CC(=O)c1cc(Cl)cc(C(=O)OCC(C)(C)C)c1 + Cl | -28.5 |
| CC(=O)c1cccc(C(=O)OCC(C)(C)C)c1 + O = CC(=O)c1cccc(C(=O)O)c1 + CC(C)(C)CO | 5.4 |
| CC(=O)c1cccc(C(=O)OCC(C)(C)C)c1 + C#N = CC(C)(C)COC(=O)c1cccc(C(C)(O)C#N)c1 | -7.7 |
| CC(=O)c1cccc(C(=O)OCC(C)(C)C)c1 + ClCl = CC(=O)c1cccc(C(=O)OCC(C)(C)CCl)c1 + Cl | -28.3 |
| CC(=O)c1cccc(C(=O)OCC(C)(C)C)c1 + O[N+](=O)[O-] = CC(=O)c1cccc(C(=O)OCC(C)(C)C)c1[N+](=O)[O-] + O | -19.3 |
| CC(=O)c1cccc(C(=O)OCC(C)(C)C)c1 + ClCl = CC(=O)c1cccc(C(=O)OC(Cl)C(C)(C)C)c1 + Cl | -30.1 |
| CC(=O)c1cccc(C(=O)OCC(C)(C)C)c1 + ClCl = CC(=O)c1cc(C(=O)OCC(C)(C)C)ccc1Cl + Cl | -24.8 |
| CC(=O)c1cccc(C(=O)OCC(N)=O)c1 + ClCl = CC(=O)c1cccc(C(=O)OCC(N)=O)c1Cl + Cl | -20.0 |
| CC(=O)c1cccc(C(=O)OCC(N)=O)c1 + [H][H] = CC(O)c1cccc(C(=O)OCC(N)=O)c1 | -12.5 |
| CC(=O)c1cccc(C(=O)OCC(N)=O)c1 + C = CC(N)=O + COC(=O)c1cccc(C(C)=O)c1 | 3.1 |
| CC(=O)c1cccc(C(=O)OCC(N)=O)c1 + ClCl = CC(=O)c1cc(C(=O)OCC(N)=O)ccc1Cl + Cl | -24.4 |
| CC(=O)c1cccc(C(=O)OCC(N)=O)c1 + O = CC(=O)c1cccc(C(=O)OCC(=O)O)c1 + N | 2.2 |
| CC(=O)c1cccc(C(=O)OCC(N)=O)c1 + O[N+](=O)[O-] = CC(=O)c1cccc(C(=O)OCC(N)=O)c1[N+](=O)[O-] + O | -20.1 |
| CC(=O)c1cccc(C(=O)OCC(N)=O)c1 + CN = CN=C(C)c1cccc(C(=O)OCC(N)=O)c1 + O | -0.5 |
| CC(=O)c1cccc(C(=O)OCC(N)=O)c1 + NO = CC(=NO)c1cccc(C(=O)OCC(N)=O)c1 + O | -10.2 |